# Reaction energies (calculated, gas phase, 298.15 K, ±0.8 kcal/mol)

{"reaction": "Cn1c(N)nnc1O + chlorine, ClCl → Nc1nnc(O)n1CCl + hydrogen chloride, Cl", "type": "chlorination of a saturated carbon", "heat_of_reaction_kcal_per_mol": -28.2}
{"reaction": "CC(=O)NCCC(N)CCc1ccccc1 + nitric acid, O[N+](=O)[O-] → CC(=O)NCCC(N)CCc1ccccc1[N+](=O)[O-] + water, O", "type": "nitration of the aromatic ring with nitric acid", "heat_of_reaction_kcal_per_mol": -27.5}
{"reaction": "CC(=O)NCCC(N)CCc1ccccc1 + chlorine, ClCl → CC(=O)NCCC(N)CCc1cccc(Cl)c1 + hydrogen chloride, Cl", "type": "chlorination of the aromatic ring", "heat_of_reaction_kcal_per_mol": -29.3}
{"reaction": "CC(=O)NCCC(N)CCc1ccccc1 + chlorine, ClCl → CC(=O)NCCC(N)(Cl)CCc1ccccc1 + hydrogen chloride, Cl", "type": "chlorination of a saturated carbon", "heat_of_reaction_kcal_per_mol": -32.7}
{"reaction": "CC(=O)NCCC(N)CCc1ccccc1 + methane, C → CCC(N)CCc1ccccc1 + N-methylacetamide, CNC(C)=O", "type": "exchange of groups with methane", "heat_of_reaction_kcal_per_mol": 6.0}
{"reaction": "CC(=O)NCCC(N)CCc1ccccc1 + chlorine, ClCl → CC(=O)NCCC(N)CCc1ccccc1Cl + hydrogen chloride, Cl", "type": "chlorination of the aromatic ring", "heat_of_reaction_kcal_per_mol": -30.6}
{"reaction": "CC(=O)NCCC(N)CCc1ccccc1 + methane, C → CC(N)CCc1ccccc1 + CCNC(C)=O", "type": "exchange of groups with methane", "heat_of_reaction_kcal_per_mol": 3.9}
{"reaction": "CC(=O)NCCC(N)CCc1ccccc1 + water, O → acetic acid, CC(=O)O + NCCC(N)CCc1ccccc1", "type": "hydrolysis of the C(=O)-N bond", "heat_of_reaction_kcal_per_mol": 6.9}
{"reaction": "CC(=O)NCCC(N)CCc1ccccc1 + nitric acid, O[N+](=O)[O-] → CC(=O)NCCC(N)CCc1ccc([N+](=O)[O-])cc1 + water, O", "type": "nitration of the aromatic ring with nitric acid", "heat_of_reaction_kcal_per_mol": -30.7}
{"reaction": "FC(F)(F)C1C=CCCC1Cl + hydrogen bromide, Br → FC(F)(F)C1CC(Br)CCC1Cl", "type": "addition of hydrogen bromide to the C=C bond", "heat_of_reaction_kcal_per_mol": -17.9}
{"reaction": "FC(F)(F)C1C=CCCC1Cl + hydrogen chloride, Cl → FC(F)(F)C1C(Cl)CCCC1Cl", "type": "addition of hydrogen chloride to the C=C bond", "heat_of_reaction_kcal_per_mol": -11.7}
{"reaction": "FC(F)(F)C1C=CCCC1Cl + methane, C → CC1C=CCCC1Cl + fluoroform, FC(F)F", "type": "exchange of groups with methane", "heat_of_reaction_kcal_per_mol": 6.2}
{"reaction": "FC(F)(F)C1C=CCCC1Cl + water, O → OC1CCC(Cl)C(C(F)(F)F)C1", "type": "addition of water to the C=C bond", "heat_of_reaction_kcal_per_mol": -9.9}
{"reaction": "FC(F)(F)C1C=CCCC1Cl + water, O → OC1CCCC(Cl)C1C(F)(F)F", "type": "addition of water to the C=C bond", "heat_of_reaction_kcal_per_mol": -8.8}
{"reaction": "FC(F)(F)C1C=CCCC1Cl → FC(F)(F)C1=CCCC=C1 + hydrogen chloride, Cl", "type": "loss of hydrogen chloride", "heat_of_reaction_kcal_per_mol": 12.9}
{"reaction": "FC(F)(F)C1C=CCCC1Cl + chlorine, ClCl → FC(F)(F)C1C=CCCC1(Cl)Cl + hydrogen chloride, Cl", "type": "chlorination of a saturated carbon", "heat_of_reaction_kcal_per_mol": -23.8}
{"reaction": "FC(F)(F)C1C=CCCC1Cl + chlorine, ClCl → FC(F)(F)C1C=CC(Cl)CC1Cl + hydrogen chloride, Cl", "type": "chlorination of a saturated carbon", "heat_of_reaction_kcal_per_mol": -27.8}
{"reaction": "NC=C=Cc1ccc(C(F)(F)F)cc1 + 1,3-butadiene, C=CC=C → NC1CC=CCC1=Cc1ccc(C(F)(F)F)cc1", "type": "Diels-Alder reaction with 1,3-butadiene", "heat_of_reaction_kcal_per_mol": -49.2}
{"reaction": "NC=C=Cc1ccc(C(F)(F)F)cc1 + water, O → NC=CC(O)c1ccc(C(F)(F)F)cc1", "type": "addition of water to the C=C bond", "heat_of_reaction_kcal_per_mol": -20.8}
{"reaction": "NC=C=Cc1ccc(C(F)(F)F)cc1 + nitric acid, O[N+](=O)[O-] → NC=C=Cc1ccc(C(F)(F)F)c([N+](=O)[O-])c1 + water, O", "type": "nitration of the aromatic ring with nitric acid", "heat_of_reaction_kcal_per_mol": -22.4}
{"reaction": "NC=C=Cc1ccc(C(F)(F)F)cc1 + nitric acid, O[N+](=O)[O-] → NC=C=Cc1ccc(C(F)(F)F)cc1[N+](=O)[O-] + water, O", "type": "nitration of the aromatic ring with nitric acid", "heat_of_reaction_kcal_per_mol": -25.5}
{"reaction": "NC=C=Cc1ccc(C(F)(F)F)cc1 + methane, C → Cc1ccc(C=C=CN)cc1 + fluoroform, FC(F)F", "type": "exchange of groups with methane", "heat_of_reaction_kcal_per_mol": 5.8}
{"reaction": "NC=C=Cc1ccc(C(F)(F)F)cc1 + hydrogen bromide, Br → NC=C(Br)Cc1ccc(C(F)(F)F)cc1", "type": "addition of hydrogen bromide to the C=C bond", "heat_of_reaction_kcal_per_mol": -29.3}
{"reaction": "NC=C=Cc1ccc(C(F)(F)F)cc1 + hydrogen bromide, Br → NCC(Br)=Cc1ccc(C(F)(F)F)cc1", "type": "addition of hydrogen bromide to the C=C bond", "heat_of_reaction_kcal_per_mol": -23.5}
{"reaction": "NC=C=Cc1ccc(C(F)(F)F)cc1 + 1,3-butadiene, C=CC=C → NC=C1CC=CCC1c1ccc(C(F)(F)F)cc1", "type": "Diels-Alder reaction with 1,3-butadiene", "heat_of_reaction_kcal_per_mol": -50.2}